Bond dissociation enthalpies (computed, isolated molecules, 298.15 K, ±2 kJ/mol):

CCC(N)c1ccncc1

bond	radicals formed	bond dissociation enthalpy (kJ/mol)
C-C	[CH2]C + N[CH]c1ccncc1	292.7
C-N	CC[CH]c1ccncc1 + [NH2]	315.0
C-H	CC[C](N)c1ccncc1 + [H]	334.3
C-C	[CH3] + [CH2]C(N)c1ccncc1	379.0
C-C	CC[CH]N + [c]1ccncc1	403.5
C-H	C[CH]C(N)c1ccncc1 + [H]	414.1
C-H	[CH2]CC(N)c1ccncc1 + [H]	423.3
N-H	CCC([NH])c1ccncc1 + [H]	424.4
C-H	CCC(N)c1c[c]ncc1 + [H]	448.2
C-H	CCC(N)c1[c]cncc1 + [H]	473.0

C#Cc1cnccc1CN

bond	radicals formed	bond dissociation enthalpy (kJ/mol)
C-N	C#Cc1cnccc1[CH2] + [NH2]	309.4
C-H	C#Cc1cnccc1[CH]N + [H]	328.6
C-C	C#Cc1[c]ccnc1 + [CH2]N	408.4
N-H	C#Cc1cnccc1C[NH] + [H]	418.0
C-H	C#Cc1cn[c]cc1CN + [H]	450.1
C-H	C#Cc1[c]nccc1CN + [H]	452.8
C-H	C#Cc1cnc[c]c1CN + [H]	473.5
C-H	[C]#Cc1cnccc1CN + [H]	547.5
C-C	[C]#C + NCc1[c]cncc1	588.7

COC(C)COC(C)=O

bond	radicals formed	bond dissociation enthalpy (kJ/mol)
C-O	[CH3] + CC(=O)OCC(C)[O]	354.7
C-C	C[CH]OC + [CH2]OC(C)=O	356.5
C-C	CO[CH]COC(C)=O + [CH3]	358.1
C-O	C[O] + C[CH]COC(C)=O	361.2
C-O	[CH2]C(C)OC + CC([O])=O	376.6
C-H	CO[C](C)COC(C)=O + [H]	395.6
C-C	COC(C)CO[C]=O + [CH3]	395.7
C-H	[CH2]OC(C)COC(C)=O + [H]	401.1
C-H	[CH2]C(=O)OCC(C)OC + [H]	413.1
C-O	COC(C)C[O] + C[C]=O	414.2
C-H	COC(C)[CH]OC(C)=O + [H]	416.5
C-H	[CH2]C(COC(C)=O)OC + [H]	428.8

c1nncc2c3c(ncc12)OCCCC3

bond	radicals formed	bond dissociation enthalpy (kJ/mol)
C-H	[CH]1CCCOc2ncc3cnncc3c21 + [H]	362.5
C-H	[CH]1CCOc2ncc3cnncc3c2C1 + [H]	415.0
C-H	[CH]1CCCc2c(ncc3cnncc23)O1 + [H]	416.2
C-H	[CH]1CCc2c(ncc3cnncc23)OC1 + [H]	418.9
C-H	[c]1nncc2cnc3c(c12)CCCCO3 + [H]	440.8
C-H	[c]1nc2c(c3cnncc13)CCCCO2 + [H]	448.8
C-H	[c]1nncc2c3c(ncc12)OCCCC3 + [H]	449.2

C#Cc1cc(Cl)[nH]n1

bond	radicals formed	bond dissociation enthalpy (kJ/mol)
C-Cl	C#Cc1c[c][nH]n1 + [Cl]	419.6
N-H	C#CC1=N[N]C(Cl)=C1 + [H]	420.5
C-H	C#Cc1[c]c(Cl)[nH]n1 + [H]	512.5
C-H	[C]#Cc1cc(Cl)[nH]n1 + [H]	550.4
C-C	[C]#C + Clc1c[c]n[nH]1	598.2

CC(=O)Nc1cc(NC(C)=O)[nH]n1

bond	radicals formed	bond dissociation enthalpy (kJ/mol)
C-N	CC(=O)Nc1cc([NH])[nH]n1 + C[C]=O	335.5
C-N	C[C]=O + CC(=O)Nc1cc([NH])n[nH]1	354.7
C-C	[CH3] + CC(=O)Nc1cc(N[C]=O)n[nH]1	371.9
N-H	CC(=O)[N]c1cc(NC(C)=O)n[nH]1 + [H]	381.2
C-C	CC(=O)Nc1cc(N[C]=O)[nH]n1 + [CH3]	381.2
N-H	CC(=O)NC1=CC(NC(C)=O)=N[N]1 + [H]	388.8
C-H	[CH2]C(=O)Nc1cc(NC(C)=O)n[nH]1 + [H]	408.8
C-H	[CH2]C(=O)Nc1cc(NC(C)=O)[nH]n1 + [H]	409.6
N-H	CC(=O)[N]c1cc(NC(C)=O)[nH]n1 + [H]	413.0
C-N	CC([NH])=O + CC(=O)Nc1c[c]n[nH]1	491.2
C-N	CC(=O)Nc1c[c][nH]n1 + CC([NH])=O	498.8
C-H	CC(=O)Nc1[c]c(NC(C)=O)[nH]n1 + [H]	510.3

COc1ccc(C=S)cc1

bond	radicals formed	bond dissociation enthalpy (kJ/mol)
C-O	[CH3] + [O]c1ccc(C=S)cc1	266.9
C-H	COc1ccc([C]=S)cc1 + [H]	384.8
C-H	[CH2]Oc1ccc(C=S)cc1 + [H]	410.7
C-O	C[O] + S=Cc1cc[c]cc1	432.5
C-C	COc1cc[c]cc1 + [CH]=S	437.6
C-H	COc1[c]cc(C=S)cc1 + [H]	470.9
C-H	COc1c[c]c(C=S)cc1 + [H]	472.9

Clc1cccc2ccccc12

bond	radicals formed	bond dissociation enthalpy (kJ/mol)
C-Cl	[Cl] + [c]1cccc2ccccc12	406.4
C-H	Clc1cccc2cc[c]cc12 + [H]	472.4
C-H	Clc1cccc2c[c]ccc12 + [H]	472.7
C-H	Clc1c[c]cc2ccccc12 + [H]	473.1
C-H	Clc1cccc2[c]cccc12 + [H]	473.7
C-H	Clc1cccc2ccc[c]c12 + [H]	474.9
C-H	Clc1cc[c]c2ccccc12 + [H]	475.5
C-H	Clc1[c]ccc2ccccc12 + [H]	478.7